Computed tautomeric equilibria (isolated molecules, 298.15 K, ±0.6 kcal/mol):

| tautomer A | tautomer B | ΔH (A to B) (kcal/mol) | ΔG (A to B) (kcal/mol) | B at equilibrium (%) |
| --- | --- | --- | --- | --- |
| CC(=O)c1ncc(C(F)(F)F)nn1 | C=C(O)c1ncc(C(F)(F)F)nn1 | 3.7 | 4.6 | <1 |